## Calculated conformers (isolated molecules, atoms numbered as in the SMILES, hydrogens last, from a machine-learned potential, ±0.1 kcal/mol)

### CC[C@@H]1CCO[C@H](P(C)C)S1

conformer	shape	energy above the lowest (kcal/mol)
1	C1-C2-C3-C4 -175°; O6-C7-P8-C9 -47°; C2 on C3 equatorial; P8 on C7 equatorial	0.00
2	C1-C2-C3-C4 -65°; O6-C7-P8-C9 54°; C2 on C3 equatorial; P8 on C7 equatorial	0.34
3	C1-C2-C3-C4 58°; O6-C7-P8-C9 -47°; C2 on C3 equatorial; P8 on C7 equatorial	0.94
4	C1-C2-C3-C4 -176°; O6-C7-P8-C9 66°; C2 on C3 equatorial; P8 on C7 equatorial	1.18
5	C1-C2-C3-C4 -175°; O6-C7-P8-C9 -174°; C2 on C3 equatorial; P8 on C7 equatorial	1.26

### CC[C@@H]1CCO[C@]1(OC)C(=O)Nc1cc2c(nn1)CC2

conformer	shape	energy above the lowest (kcal/mol)
1	C1-C2-C3-C4 -71°; O6-C7-O8-C9 -63°; O6-C7-C10-O11 173°; C7-C10-N12-C13 -176°; C10-N12-C13-C14 -2°	0.00
2	C1-C2-C3-C4 51°; O6-C7-O8-C9 -63°; O6-C7-C10-O11 179°; C7-C10-N12-C13 -178°; C10-N12-C13-C14 -2°	0.95
3	C1-C2-C3-C4 -163°; O6-C7-O8-C9 -62°; O6-C7-C10-O11 165°; C7-C10-N12-C13 -176°; C10-N12-C13-C14 2°	1.11
4	C1-C2-C3-C4 -65°; O6-C7-O8-C9 -45°; O6-C7-C10-O11 -40°; C7-C10-N12-C13 175°; C10-N12-C13-C14 3°	2.00

### CC[C@@H]1CCO[C@@H]2[C@@H](CN)CN[C@@H]12

conformer	shape	energy above the lowest (kcal/mol)
1	C1-C2-C3-C4 -62°; C7-C8-C9-N10 -72°; C8-C9-N10-H28 170°; C2 on C3 equatorial; C8 on C7 equatorial; N12 on C13 equatorial	0.00
2	C1-C2-C3-C4 -63°; C7-C8-C9-N10 -180°; C8-C9-N10-H28 -177°; C2 on C3 equatorial; C8 on C7 equatorial; N12 on C13 equatorial	0.34
3	C1-C2-C3-C4 -65°; C7-C8-C9-N10 -66°; C8-C9-N10-H28 46°; C2 on C3 equatorial; C8 on C7 equatorial; N12 on C13 equatorial	0.45
4	C1-C2-C3-C4 -169°; C7-C8-C9-N10 -67°; C8-C9-N10-H28 -70°; C2 on C3 equatorial; C8 on C7 equatorial; N12 on C13 equatorial	0.73
5	C1-C2-C3-C4 -170°; C7-C8-C9-N10 -72°; C8-C9-N10-H28 171°; C2 on C3 equatorial; C8 on C7 equatorial; N12 on C13 equatorial	0.76

### CC[C@@H]1CCO[C@H]2[C@@H](CN)CN[C@H]12

conformer	shape	energy above the lowest (kcal/mol)
1	C1-C2-C3-C4 -66°; C7-C8-C9-N10 55°; C8-C9-N10-H28 167°; C2 on C3 axial; C8 on C7 equatorial; N12 on C13 equatorial	0.00
2	C1-C2-C3-C4 -159°; C7-C8-C9-N10 56°; C8-C9-N10-H28 168°; C2 on C3 axial; C8 on C7 equatorial; N12 on C13 equatorial	0.05
3	C1-C2-C3-C4 -69°; C7-C8-C9-N10 177°; C8-C9-N10-H28 67°; C2 on C3 axial; C8 on C7 equatorial; N12 on C13 equatorial	0.54
4	C1-C2-C3-C4 -72°; C7-C8-C9-N10 -180°; C8-C9-N10-H28 -58°; C2 on C3 axial; C8 on C7 equatorial; N12 on C13 equatorial	1.07
5	C1-C2-C3-C4 -150°; C7-C8-C9-N10 177°; C8-C9-N10-H28 67°; C2 on C3 axial; C8 on C7 equatorial; N12 on C13 equatorial	1.58

### CC[C@@H]1CCOC[C@@H]1CC(F)(F)F

conformer	shape	energy above the lowest (kcal/mol)
1	C1-C2-C3-C4 -61°; C7-C8-C9-C10 172°; C8-C9-C10-F11 69°; C2 on C3 axial; C9 on C8 equatorial	0.00
2	C1-C2-C3-C4 -61°; C7-C8-C9-C10 82°; C8-C9-C10-F11 -62°; C2 on C3 axial; C9 on C8 equatorial	0.19
3	C1-C2-C3-C4 -140°; C7-C8-C9-C10 67°; C8-C9-C10-F11 -70°; C2 on C3 axial; C9 on C8 equatorial	1.68
4	C1-C2-C3-C4 64°; C7-C8-C9-C10 161°; C8-C9-C10-F11 65°; C2 on C3 axial; C9 on C8 equatorial	3.56
5	C1-C2-C3-C4 65°; C7-C8-C9-C10 65°; C8-C9-C10-F11 49°; C2 on C3 axial; C9 on C8 equatorial	3.81

### CC[C@@H]1CCOC[C@@H]1CN

conformer	shape	energy above the lowest (kcal/mol)
1	C1-C2-C3-C4 -58°; C7-C8-C9-N10 -178°; C8-C9-N10-H26 -179°; C2 on C3 axial; C9 on C8 equatorial	0.00
2	C1-C2-C3-C4 -58°; C7-C8-C9-N10 67°; C8-C9-N10-H26 67°; C2 on C3 axial; C9 on C8 equatorial	0.07
3	C1-C2-C3-C4 -146°; C7-C8-C9-N10 169°; C8-C9-N10-H26 -175°; C2 on C3 axial; C9 on C8 equatorial	1.61
4	C1-C2-C3-C4 -142°; C7-C8-C9-N10 -51°; C8-C9-N10-H26 71°; C2 on C3 axial; C9 on C8 equatorial	3.30
5	C1-C2-C3-C4 -175°; C7-C8-C9-N10 55°; C8-C9-N10-H26 -178°	4.28